**Enthalpies of homolysis of CCc1cnc(C(F)(F)F)cn1 (calculated, isolated molecules, 298.15 K, machine-learned potential, ±0.5 kcal/mol)**

bond	radicals formed	enthalpy of homolysis (kcal/mol)
C-F	CCc1cnc([C](F)F)cn1 + [F]	118.4
C-H	CCc1cnc(C(F)(F)F)[c]n1 + [H]	108.2
C-H	CCc1[c]nc(C(F)(F)F)cn1 + [H]	107.8
C-C	CCc1cn[c]cn1 + F[C](F)F	103.7
C-H	[CH2]Cc1cnc(C(F)(F)F)cn1 + [H]	102.2
C-C	[CH2]C + FC(F)(F)c1cn[c]cn1	100.7
C-H	C[CH]c1cnc(C(F)(F)F)cn1 + [H]	86.9
C-C	[CH3] + [CH2]c1cnc(C(F)(F)F)cn1	79.0